Distorted molecules: calculated positions (pm) and forces (nN, ±0.014); atoms in the order of the SMILES, hydrogens last

COP(=O)(CS)OC

Energy above the relaxed shape: 270 zJ

atom x y z Fx Fy Fz
C1 220.7 100.5 56.9 -5.951 0.375 -2.417
O2 70.2 86.9 72.0 0.582 0.825 0.366
P3 -21.0 -14.7 -18.6 9.141 5.748 -1.063
O4 65.5 -127.0 -43.0 0.177 -3.678 -1.708
C5 -55.6 86.0 -166.0 -5.427 2.214 3.953
S6 -156.9 -6.2 -276.5 2.050 -3.840 -1.684
O7 -141.6 -29.2 67.1 -5.027 2.773 -0.796
C8 -146.6 -117.2 168.2 2.612 -9.169 3.490
H9 254.6 164.4 133.6 0.410 0.566 1.485
H10 231.4 147.1 -39.5 0.804 0.491 -0.475
H11 257.9 3.5 52.2 1.529 -2.388 0.498
H12 -132.9 170.0 -136.0 2.734 -2.126 -0.310
H13 31.3 135.9 -200.3 1.481 0.116 -0.887
H14 -68.5 -120.5 -277.8 -2.206 2.411 -0.254
H15 -108.1 -228.0 129.3 -0.725 4.420 1.487
H16 -247.6 -145.5 194.1 -0.533 1.305 0.416
H17 -81.9 -91.6 258.8 -1.650 -0.042 -2.101

CC#C/C(=C/c1ccc(C#N)cc1)C1CC1

Energy above the relaxed shape: 150 zJ

atom x y z Fx Fy Fz
C1 474.3 175.9 164.8 2.464 -0.257 -2.192
C2 346.7 120.6 121.2 6.460 2.847 2.301
C3 243.9 76.9 86.8 -8.297 -4.033 -2.025
C4 114.0 15.0 52.9 2.008 2.025 -1.868
C5 60.0 53.4 -66.4 -0.714 -2.003 2.879
C6 -63.3 5.7 -122.4 -4.385 -1.365 -2.656
C7 -117.9 -124.8 -108.4 6.769 1.846 3.392
C8 -229.2 -163.7 -169.2 -4.345 -6.727 0.170
C9 -301.8 -78.0 -245.9 -1.895 1.458 -2.371
C10 -422.8 -119.0 -311.2 1.968 0.307 1.423
N11 -520.9 -153.7 -359.0 -2.040 -0.646 -1.146
C12 -255.5 52.0 -268.9 -3.729 -0.802 -1.826
C13 -142.7 87.8 -209.5 7.034 4.066 3.088
C14 55.1 -80.8 147.2 -0.103 0.531 2.194
C15 -85.1 -62.9 197.6 -1.215 2.442 -1.952
C16 23.1 -25.2 289.6 1.894 -0.501 -0.627
H17 521.0 115.8 242.8 -0.649 0.379 0.515
H18 552.4 166.9 81.5 -1.919 0.536 1.328
H19 467.3 282.0 192.1 0.015 -0.733 0.116
H20 109.0 127.3 -120.4 1.346 1.997 -1.389
H21 -56.2 -191.9 -47.6 -0.994 -0.112 -0.511
H22 -268.8 -273.5 -153.6 1.373 3.777 -0.629
H23 -311.7 121.7 -332.9 0.519 -0.790 0.630
H24 -100.3 190.7 -221.9 -1.041 -1.410 -0.246
H25 97.9 -180.6 143.5 -0.242 0.090 0.242
H26 -144.4 19.0 150.2 1.044 -1.177 0.792
H27 -144.1 -147.6 217.8 -0.750 -1.543 0.376
H28 51.0 -91.6 370.1 -0.352 0.061 0.142
H29 47.1 79.3 306.1 -0.222 -0.265 -0.149

C=C[C@H](CO)OC/C=C\c1ccccc1

Energy above the relaxed shape: 410 zJ

atom x y z Fx Fy Fz
C1 -152.1 -139.2 -16.5 -3.567 -8.898 9.725
C2 -66.1 -202.0 71.7 2.237 3.171 -3.502
C3 88.6 -172.7 58.9 -3.674 -1.674 -3.173
C4 164.6 -305.9 46.3 -1.150 2.399 6.110
O5 157.7 -372.1 175.7 -3.506 -9.610 -10.208
O6 133.1 -109.1 173.5 1.010 0.947 1.987
C7 92.5 29.1 185.7 3.800 -0.545 0.138
C8 177.9 104.3 90.5 5.744 3.311 -2.410
C9 148.8 175.1 -22.2 -2.387 -1.142 1.025
C10 11.3 185.2 -72.7 -3.404 0.921 -2.062
C11 -103.3 219.3 0.6 1.956 0.451 3.356
C12 -231.8 225.9 -57.3 -0.570 2.004 11.236
C13 -248.8 199.1 -183.2 -5.714 -0.386 -6.415
C14 -141.4 170.9 -266.6 -2.883 -0.009 -2.129
C15 -18.2 167.3 -211.8 4.897 -1.187 -0.587
H16 -261.3 -173.0 -1.0 2.669 1.796 -1.271
H17 -119.1 -81.8 -89.5 1.939 4.354 -5.227
H18 -83.3 -271.2 153.1 -1.218 0.150 -0.224
H19 106.3 -116.1 -37.6 -0.145 -0.247 1.679
H20 132.0 -368.4 -31.5 -0.792 -1.260 -1.142
H21 265.0 -281.9 44.8 3.641 0.890 -1.941
H22 172.9 -316.1 238.8 2.285 8.526 8.503
H23 -7.1 36.9 156.3 -3.041 0.369 -0.017
H24 114.2 66.3 289.8 -0.761 -1.252 -1.592
H25 293.7 107.8 103.8 -3.428 -0.862 0.815
H26 219.0 225.7 -88.7 0.591 -0.764 0.962
H27 -87.7 244.2 111.6 -0.769 -0.586 -2.815
H28 -316.8 252.1 23.4 2.788 -0.976 -3.838
H29 -355.6 205.4 -222.2 2.609 -0.356 0.318
H30 -167.8 155.1 -374.3 1.431 0.095 1.744
H31 65.0 142.5 -280.8 -0.583 0.375 0.960

O=C(Cc1ccc(Cl)cc1)OO[N+](=O)[O-]

Energy above the relaxed shape: 311 zJ

atom x y z Fx Fy Fz
O1 122.5 -185.4 -167.0 0.120 0.007 0.145
C2 147.0 -137.6 -61.0 -0.170 0.088 -0.400
C3 182.5 5.1 -29.1 -0.033 -0.054 0.068
C4 55.7 84.5 -7.5 -0.043 0.052 0.019
C5 -24.6 119.0 -116.1 0.037 -0.009 0.033
C6 -142.3 190.1 -97.2 -0.021 -0.010 -0.029
C7 -179.6 226.4 31.6 0.011 -0.006 -0.025
Cl8 -325.7 315.7 55.6 -0.021 0.008 0.004
C9 -101.5 192.6 141.1 0.053 -0.022 -0.008
C10 16.1 121.2 120.7 0.014 -0.001 -0.019
O11 140.5 -208.1 58.8 0.176 -0.252 0.175
O12 104.3 -341.8 35.7 -1.552 0.982 -0.074
N13 -43.9 -348.5 17.2 -3.631 4.937 0.232
O14 -121.2 -215.2 25.2 5.280 -9.358 -0.580
O15 -76.3 -461.4 -1.1 -0.189 3.650 0.429
H16 238.3 43.4 -114.2 0.004 -0.025 0.008
H17 245.2 8.6 59.7 -0.003 0.014 -0.010
H18 4.7 89.5 -215.9 -0.009 -0.003 -0.006
H19 -204.8 217.0 -181.0 0.010 0.001 0.016
H20 -132.2 221.6 240.3 -0.015 0.003 0.025
H21 77.2 94.0 205.8 -0.015 -0.001 -0.004